# Conformers of C#CCC1CCC1 (propargylcyclobutane), computed (isolated molecules, atoms numbered as in the SMILES, hydrogens last, ±0.004 eV)

{"conformer": "1", "shape": "C2-C3-C4-C5 53°", "delta_e_ev": 0.000}
{"conformer": "2", "shape": "C2-C3-C4-C5 173°", "delta_e_ev": 0.008}